Bond dissociation enthalpies (calculated, gas phase, 298.15 K, some bonds left out, from a machine-learned potential, ±0.5 kcal/mol)

**CC(=O)OC(N)C(=O)OCC(=O)O**

| bond | radicals formed | bond dissociation enthalpy (kcal/mol) |
| --- | --- | --- |
| O-H | CC(=O)OC(N)C(=O)OCC([O])=O + hydrogen atom ([H]) | 111.1 |
| C-O | CC(=O)OC(N)C(=O)OC[C]=O + hydroxyl radical ([OH]) | 108.4 |
| N-H | CC(=O)OC([NH])C(=O)OCC(=O)O + hydrogen atom ([H]) | 104.4 |
| C-O | acetyl radical (C[C]=O) + NC([O])C(=O)OCC(=O)O | 101.3 |
| C-O | CC(=O)OC(N)[C]=O + [O]CC(=O)O | 101.2 |
| C-H | [CH2]C(=O)OC(N)C(=O)OCC(=O)O + hydrogen atom ([H]) | 99.2 |
| C-C | methyl radical ([CH3]) + NC(O[C]=O)C(=O)OCC(=O)O | 95.5 |
| C-H | CC(=O)OC(N)C(=O)O[CH]C(=O)O + hydrogen atom ([H]) | 93.3 |
| C-C | [CH2]OC(=O)C(N)OC(C)=O + O=[C]O | 89.8 |
| C-C | CC(=O)O[CH]N + O=[C]OCC(=O)O | 88.8 |
| C-N | CC(=O)O[CH]C(=O)OCC(=O)O + amino radical ([NH2]) | 87.1 |
| C-H | CC(=O)O[C](N)C(=O)OCC(=O)O + hydrogen atom ([H]) | 84.5 |
| C-O | CC(=O)OC(N)C([O])=O + [CH2]C(=O)O | 83.2 |
| C-O | CC([O])=O + N[CH]C(=O)OCC(=O)O | 71.0 |

**CC=CC(=O)CCO**

| bond | radicals formed | bond dissociation enthalpy (kcal/mol) |
| --- | --- | --- |
| C-H | CC=[C]C(=O)CCO + hydrogen atom ([H]) | 110.2 |
| O-H | CC=CC(=O)CC[O] + hydrogen atom ([H]) | 107.6 |
| C-H | C[C]=CC(=O)CCO + hydrogen atom ([H]) | 107.4 |
| C-C | methyl radical ([CH3]) + [CH]=CC(=O)CCO | 102.8 |
| C-C | [CH]=CC + O=[C]CCO | 98.3 |
| C-O | [CH2]CC(=O)C=CC + hydroxyl radical ([OH]) | 96.4 |
| C-H | CC=CC(=O)C[CH]O + hydrogen atom ([H]) | 94.8 |
| C-H | CC=CC(=O)[CH]CO + hydrogen atom ([H]) | 93.4 |
| C-C | CC=C[C]=O + [CH2]CO | 85.8 |
| C-H | [CH2]C=CC(=O)CCO + hydrogen atom ([H]) | 84.9 |
| C-C | [CH2]C(=O)C=CC + [CH2]O | 83.3 |

**CNCOc1nnno1**

| bond | radicals formed | bond dissociation enthalpy (kcal/mol) |
| --- | --- | --- |
| N-H | C[N]COc1nnno1 + hydrogen atom ([H]) | 101.0 |
| C-H | CN[CH]Oc1nnno1 + hydrogen atom ([H]) | 100.3 |
| C-H | [CH2]NCOc1nnno1 + hydrogen atom ([H]) | 94.5 |
| C-N | C[NH] + [CH2]Oc1nnno1 | 92.7 |
| C-N | methyl radical ([CH3]) + [NH]COc1nnno1 | 88.5 |
| C-O | [CH2]NC + [O]c1nnno1 | 76.9 |

**C#Cc1csc(C(C)C)n1**

| bond | radicals formed | bond dissociation enthalpy (kcal/mol) |
| --- | --- | --- |
| C-C | [C]#C + CC(C)c1n[c]cs1 | 140.2 |
| C-H | [C]#Cc1csc(C(C)C)n1 + hydrogen atom ([H]) | 130.1 |
| C-H | C#Cc1[c]sc(C(C)C)n1 + hydrogen atom ([H]) | 119.2 |
| C-C | C#Cc1cs[c]n1 + isopropyl radical (C[CH]C) | 103.2 |
| C-H | C#Cc1csc(C([CH2])C)n1 + hydrogen atom ([H]) | 101.9 |
| C-H | C#Cc1csc([C](C)C)n1 + hydrogen atom ([H]) | 83.3 |
| C-C | C#Cc1csc([CH]C)n1 + methyl radical ([CH3]) | 75.6 |

**COC(=O)c1cc(O)cc(CN)c1**

| bond | radicals formed | bond dissociation enthalpy (kcal/mol) |
| --- | --- | --- |
| C-H | COC(=O)c1[c]c(O)cc(CN)c1 + hydrogen atom ([H]) | 115.0 |
| C-H | COC(=O)c1[c]c(CN)cc(O)c1 + hydrogen atom ([H]) | 114.6 |
| C-H | COC(=O)c1cc(O)[c]c(CN)c1 + hydrogen atom ([H]) | 113.9 |
| C-O | COC(=O)c1c[c]cc(CN)c1 + hydroxyl radical ([OH]) | 111.6 |
| C-C | CO[C]=O + NCc1c[c]cc(O)c1 | 107.7 |
| C-O | methoxy radical (C[O]) + NCc1cc(O)cc([C]=O)c1 | 100.4 |
| N-H | COC(=O)c1cc(O)cc(C[NH])c1 + hydrogen atom ([H]) | 99.8 |
| C-H | [CH2]OC(=O)c1cc(O)cc(CN)c1 + hydrogen atom ([H]) | 99.2 |
| C-C | COC(=O)c1c[c]cc(O)c1 + [CH2]N | 95.7 |
| O-H | COC(=O)c1cc([O])cc(CN)c1 + hydrogen atom ([H]) | 88.6 |
| C-O | methyl radical ([CH3]) + NCc1cc(O)cc(C([O])=O)c1 | 87.4 |
| C-H | COC(=O)c1cc(O)cc([CH]N)c1 + hydrogen atom ([H]) | 79.8 |
| C-N | [CH2]c1cc(O)cc(C(=O)OC)c1 + amino radical ([NH2]) | 73.7 |

**C=CCC=CCS**

| bond | radicals formed | bond dissociation enthalpy (kcal/mol) |
| --- | --- | --- |
| C-H | [CH]=CCC=CCS + hydrogen atom ([H]) | 111.6 |
| C-H | C=CCC=[C]CS + hydrogen atom ([H]) | 110.2 |
| C-H | C=CC[C]=CCS + hydrogen atom ([H]) | 108.8 |
| C-H | C=[C]CC=CCS + hydrogen atom ([H]) | 108.1 |
| C-C | [CH]=CCC=C + [CH2]S | 95.4 |
| S-H | C=CCC=CC[S] + hydrogen atom ([H]) | 87.6 |
| C-C | allyl radical ([CH2]C=C) + [CH]=CCS | 86.7 |
| C-C | vinyl radical ([CH]=C) + [CH2]C=CCS | 85.4 |
| C-H | C=CCC=C[CH]S + hydrogen atom ([H]) | 82.8 |
| C-H | C=C[CH]C=CCS + hydrogen atom ([H]) | 76.1 |
| C-S | [CH2]C=CCC=C + sulfanyl radical ([SH]) | 60.6 |